Relaxed molecules: calculated positions (Å); atoms in no particular order

33
C15H17N
C -0.764 0.260 1.294
C -0.641 2.248 2.662
H 2.667 0.650 -0.535
H -3.798 1.761 1.539
C -0.030 1.138 2.087
H -1.003 1.277 -1.001
H -2.708 -0.210 0.526
H 1.219 -4.413 -0.209
H -0.343 1.513 -2.615
H 1.543 0.466 -3.422
C 1.727 1.119 -0.831
C 0.147 -3.222 1.222
C -1.996 2.483 2.459
H -0.037 -4.028 1.920
H -1.248 0.043 -2.242
C 0.545 -1.083 -0.488
H -0.061 2.922 3.276
C -0.143 -0.985 0.744
C 1.033 -2.354 -0.805
C -2.741 1.595 1.689
H 1.288 1.595 0.041
H 1.020 0.949 2.263
H -2.472 3.344 2.907
N -0.335 -2.028 1.564
H 1.950 1.899 -1.562
H 1.566 -2.513 -1.727
C 0.780 0.088 -1.455
C -0.538 0.769 -1.842
H 2.421 -0.811 -2.593
C 1.430 -0.390 -2.758
H 0.815 -1.131 -3.270
C -2.129 0.486 1.118
C 0.841 -3.434 0.044

Bonds of each atom but hydrogen, with their lengths:
C1: C5 1.392, C18 1.496, C32 1.395
C2: C5 1.391, C13 1.390, H17 1.081
C5: C1 1.392, C2 1.391, H22 1.081
C11: H3 1.091, H21 1.086, H25 1.092, C27 1.533
C12: H14 1.082, N24 1.332, C33 1.384
C13: C2 1.390, C20 1.392, H23 1.081
C16: C18 1.414, C19 1.398, C27 1.537
C18: C1 1.496, C16 1.414, N24 1.341
C19: C16 1.398, H26 1.077, C33 1.387
C20: H4 1.080, C13 1.392, C32 1.389
N24: C12 1.332, C18 1.341
C27: C11 1.533, C16 1.537, C28 1.533, C30 1.533
C28: H6 1.087, H9 1.090, H15 1.091, C27 1.533
C30: H10 1.089, C27 1.533, H29 1.089, H31 1.091
C32: C1 1.395, H7 1.082, C20 1.389
C33: H8 1.080, C12 1.384, C19 1.387

Aromatic bonds: C1:C5, C1:C32, C2:C5, C2:C13, C12:N24, C12:C33, C13:C20, C16:C18, C16:C19, C18:N24, C19:C33, C20:C32

SMILES: CC(C)(C)c1cccnc1-c1ccccc1

Atoms in the order of the SMILES: C28, C27, C30, C11, C16, C19, C33, C12, N24, C18, C1, C32, C20, C13, C2, C5

15
C4H4ClF3O3
H -0.597 -0.781 2.004
O -1.287 0.755 0.905
F -1.487 0.699 -1.314
C 2.401 0.078 -0.660
C -2.064 1.037 -0.154
O 1.178 0.263 0.013
H -1.592 -1.289 0.632
F -2.304 2.331 -0.160
F -3.232 0.389 -0.109
Cl 3.653 -0.511 0.450
C 0.429 -0.848 0.156
C -0.828 -0.589 0.958
H 2.704 1.052 -1.015
H 2.300 -0.652 -1.454
O 0.728 -1.935 -0.250

Bonds of each atom but hydrogen, with their lengths:
O2: C5 1.343, C12 1.421
F3: C5 1.339
C4: O6 1.408, Cl10 1.774, H13 1.080, H14 1.083
C5: O2 1.343, F3 1.339, F8 1.316, F9 1.336
O6: C4 1.408, C11 1.348
F8: C5 1.316
F9: C5 1.336
Cl10: C4 1.774
C11: O6 1.348, C12 1.513, O15 1.198
C12: H1 1.088, O2 1.421, H7 1.086, C11 1.513
O15: C11 1.198

Double bond: C11=O15

SMILES: O=C(COC(F)(F)F)OCCl

Atoms in the order of the SMILES: O15, C11, C12, O2, C5, F9, F8, F3, O6, C4, Cl10

23
C8H10N2O2S
O 0.639 -4.285 -0.846
S 0.748 -2.956 -0.321
O 1.876 -2.135 -0.652
H 0.857 4.656 -1.129
C -0.246 1.555 -0.355
N -0.781 -0.778 -0.216
C -0.767 1.880 0.897
H -1.579 -2.681 -0.558
C 0.601 -3.016 1.433
H 0.517 -2.000 1.808
C -0.304 0.190 -0.892
H 0.091 0.049 -1.903
N -0.095 4.175 0.626
H 0.766 2.362 -2.077
C -0.725 -2.072 -0.842
C 0.347 2.567 -1.101
H -1.237 1.120 1.504
C 0.397 3.851 -0.569
H -0.266 -3.614 1.698
H -0.627 -2.052 -1.933
C -0.667 3.191 1.335
H 1.514 -3.486 1.792
H -1.060 3.475 2.301

Bonds of each atom but hydrogen, with their lengths:
O1: S2 1.433
S2: O1 1.433, O3 1.434, C9 1.761, C15 1.795
O3: S2 1.434
C5: C7 1.394, C11 1.468, C16 1.390
N6: C11 1.273, C15 1.439
C7: C5 1.394, H17 1.080, C21 1.386
C9: S2 1.761, H10 1.086, H19 1.086, H22 1.088
C11: C5 1.468, N6 1.273, H12 1.095
N13: C18 1.332, C21 1.341
C15: S2 1.795, N6 1.439, H8 1.087, H20 1.096
C16: C5 1.390, H14 1.082, C18 1.391
C18: H4 1.083, N13 1.332, C16 1.391
C21: C7 1.386, N13 1.341, H23 1.081

Double bonds: O1=S2, S2=O3, N6=C11
Aromatic bonds: C5:C7, C5:C16, C7:C21, N13:C18, N13:C21, C16:C18

SMILES: CS(=O)(=O)C/N=C/c1ccncc1

Atoms in the order of the SMILES: C9, S2, O1, O3, C15, N6, C11, C5, C7, C21, N13, C18, C16

30
C13H13FO3
H -0.624 -1.150 2.528
H 1.615 -0.052 -0.149
H -1.804 -4.698 -0.667
C -1.101 -0.433 0.083
C -0.301 1.049 -1.807
C 1.068 3.055 -1.391
H 3.478 1.157 0.950
O -2.436 -0.413 0.553
C -1.678 -1.083 2.749
C 2.115 3.733 -0.783
H -1.949 -0.240 -1.911
C -1.134 0.131 -1.302
C -0.944 -4.089 -0.410
C -2.610 -0.740 1.860
H -0.180 -4.156 -1.179
C 2.785 1.676 0.305
H -3.658 -0.686 2.118
H 0.404 3.591 -2.056
O 0.631 -2.102 0.265
O -1.439 -2.746 -0.321
F 3.972 3.671 0.650
C 1.728 1.011 -0.308
H -0.516 1.400 -2.811
C -0.528 -1.849 0.043
C 2.952 3.026 0.061
H -0.458 0.155 0.738
H -0.524 -4.396 0.544
C 0.845 1.695 -1.148
H 2.288 4.784 -0.956
H -1.997 -1.305 3.754

Bonds of each atom but hydrogen, with their lengths:
C4: O8 1.415, C12 1.496, C24 1.528, H26 1.090
C5: C12 1.339, H23 1.085, C28 1.471
C6: C10 1.388, H18 1.082, C28 1.399
O8: C4 1.415, C14 1.358
C9: H1 1.079, C14 1.333, H30 1.078
C10: C6 1.388, C25 1.383, H29 1.079
C12: C4 1.496, C5 1.339, H11 1.083
C13: H3 1.085, H15 1.086, O20 1.434, H27 1.087
C14: O8 1.358, C9 1.333, H17 1.081
C16: H7 1.080, C22 1.391, C25 1.382
O19: C24 1.207
O20: C13 1.434, C24 1.329
F21: C25 1.343
C22: H2 1.081, C16 1.391, C28 1.398
C24: C4 1.528, O19 1.207, O20 1.329
C25: C10 1.383, C16 1.382, F21 1.343
C28: C5 1.471, C6 1.399, C22 1.398

Double bonds: C5=C12, C9=C14, O19=C24
Aromatic bonds: C6:C10, C6:C28, C10:C25, C16:C22, C16:C25, C22:C28

SMILES: C=CO[C@H](/C=C\c1ccc(F)cc1)C(=O)OC

Atoms in the order of the SMILES: C9, C14, O8, C4, C12, C5, C28, C6, C10, C25, F21, C16, C22, C24, O19, O20, C13

24
C9H13NO
C -1.174 -1.471 1.264
C 1.013 1.748 -3.440
H -2.046 -1.565 1.926
H 2.558 3.114 -3.855
H 1.388 -1.602 3.384
H -0.610 1.014 1.909
C -0.277 0.267 2.627
H -1.812 0.954 -1.999
C -1.577 -0.591 0.094
H 0.628 0.635 3.106
C 0.206 1.267 -2.679
H 2.698 1.568 -4.689
H -1.058 0.151 3.394
N 0.010 -0.987 1.948
C 0.492 -1.976 2.894
H 0.743 -2.895 2.368
H -0.955 -2.462 0.854
C -0.771 0.721 -1.806
O -2.750 -0.367 -0.136
C -0.484 -0.068 -0.757
C 1.994 2.327 -4.351
H -0.253 -2.211 3.669
H 0.532 -0.328 -0.499
H 1.506 2.754 -5.224

Bonds of each atom but hydrogen, with their lengths:
C1: H3 1.099, C9 1.518, N14 1.451, H17 1.095
C2: C11 1.209, C21 1.459
C7: H6 1.088, H10 1.088, H13 1.101, N14 1.455
C9: C1 1.518, O19 1.216, C20 1.481
C11: C2 1.209, C18 1.419
N14: C1 1.451, C7 1.455, C15 1.451
C15: H5 1.088, N14 1.451, H16 1.088, H22 1.100
C18: H8 1.084, C11 1.419, C20 1.344
O19: C9 1.216
C20: C9 1.481, C18 1.344, H23 1.080
C21: C2 1.459, H4 1.088, H12 1.089, H24 1.087

Double bonds: C9=O19, C18=C20
Triple bond: C2#C11

SMILES: CC#C/C=C/C(=O)CN(C)C

Atoms in the order of the SMILES: C21, C2, C11, C18, C20, C9, O19, C1, N14, C15, C7

25
C8H15NO
C 1.313 0.370 -0.533
H -4.605 -0.466 1.067
C -3.701 1.186 -0.687
H 3.105 -0.137 1.523
H -3.295 -1.617 0.790
H 2.862 -1.918 -0.290
H -3.274 1.864 -1.413
C -0.649 -0.443 0.522
N 2.716 0.193 -0.546
H 2.647 -1.342 -1.955
H -1.094 1.059 -0.894
H 0.904 0.149 -1.521
O 0.695 -0.516 0.420
H 3.039 1.556 0.999
H 4.432 0.558 0.572
H -4.774 1.199 -0.561
C -1.478 0.363 -0.161
C -2.925 0.359 0.029
C 3.352 0.554 0.710
H 4.203 -1.133 -1.148
C 3.124 -1.126 -1.000
H -3.130 -0.387 2.035
H -1.014 -1.144 1.260
C -3.524 -0.580 1.036
H 1.072 1.397 -0.252

Bonds of each atom but hydrogen, with their lengths:
C1: N9 1.414, H12 1.092, O13 1.441, H25 1.092
C3: H7 1.081, H16 1.080, C18 1.341
C8: O13 1.350, C17 1.343, H23 1.081
N9: C1 1.414, C19 1.453, C21 1.453
O13: C1 1.441, C8 1.350
C17: C8 1.343, H11 1.081, C18 1.459
C18: C3 1.341, C17 1.459, C24 1.502
C19: H4 1.095, N9 1.453, H14 1.089, H15 1.089
C21: H6 1.095, N9 1.453, H10 1.089, H20 1.089
C24: H2 1.087, H5 1.090, C18 1.502, H22 1.091

Double bonds: C3=C18, C8=C17

SMILES: C=C(C)/C=C/OCN(C)C

Atoms in the order of the SMILES: C3, C18, C24, C17, C8, O13, C1, N9, C19, C21